# Computed bond strengths of CS(=O)(=O)c1ccc(CO)cn1 (isolated molecules, 298.15 K, from a machine-learned potential, ±2 kJ/mol)

{"bond": "C-S", "radicals_formed": "methyl radical, [CH3] + O=[S](=O)c1ccc(CO)cn1", "bond_dissociation_enthalpy_kj_per_mol": 305}
{"bond": "C-S", "radicals_formed": "C[S](=O)=O + OCc1cc[c]nc1", "bond_dissociation_enthalpy_kj_per_mol": 320}
{"bond": "C-O", "radicals_formed": "[CH2]c1ccc(S(C)(=O)=O)nc1 + hydroxyl radical, [OH]", "bond_dissociation_enthalpy_kj_per_mol": 338}
{"bond": "C-H", "radicals_formed": "CS(=O)(=O)c1ccc([CH]O)cn1 + hydrogen atom, [H]", "bond_dissociation_enthalpy_kj_per_mol": 342}
{"bond": "C-C", "radicals_formed": "CS(=O)(=O)c1cc[c]cn1 + [CH2]O", "bond_dissociation_enthalpy_kj_per_mol": 419}
{"bond": "C-H", "radicals_formed": "[CH2]S(=O)(=O)c1ccc(CO)cn1 + hydrogen atom, [H]", "bond_dissociation_enthalpy_kj_per_mol": 438}
{"bond": "O-H", "radicals_formed": "CS(=O)(=O)c1ccc(C[O])cn1 + hydrogen atom, [H]", "bond_dissociation_enthalpy_kj_per_mol": 441}
{"bond": "C-H", "radicals_formed": "CS(=O)(=O)c1ccc(CO)[c]n1 + hydrogen atom, [H]", "bond_dissociation_enthalpy_kj_per_mol": 451}
{"bond": "C-H", "radicals_formed": "CS(=O)(=O)c1c[c]c(CO)cn1 + hydrogen atom, [H]", "bond_dissociation_enthalpy_kj_per_mol": 471}
{"bond": "C-H", "radicals_formed": "CS(=O)(=O)c1[c]cc(CO)cn1 + hydrogen atom, [H]", "bond_dissociation_enthalpy_kj_per_mol": 484}